## Reaction thermochemistry (computed, isolated molecules, 298.15 K, machine-learned potential, ±0.6 kcal/mol)

reaction: type; heat of reaction (kcal/mol); ΔG (kcal/mol)
- CC(C)(C)n1cnnn1 + C (methane) = CC (ethane) + CC(C)n1cnnn1: exchange of groups with methane; 5.9; 4.4
- CC(C)(C)n1cnnn1 + ClCl (chlorine) = CC(C)(CCl)n1cnnn1 + Cl (hydrogen chloride): chlorination of a saturated carbon; -27.1; -26.5
- CC(C)(C)n1cnnn1 + ClCl (chlorine) = CC(C)(C)n1nnnc1Cl + Cl (hydrogen chloride): chlorination of the aromatic ring; -23.1; -22.3
- CC(C)(C)n1cnnn1 + O[N+](=O)[O-] (nitric acid) = CC(C)(C)n1nnnc1[N+](=O)[O-] + O (water): nitration of the aromatic ring with nitric acid; -14.9; -13.4